## Conformers (calculated, gas phase, atoms numbered as in the SMILES, hydrogens last, from a machine-learned potential, ±0.4 kJ/mol)

### N#CC[P@@H]C[SiH3]

conformer  shape                                 relative energy (kJ/mol)
1          C2-C3-P4-C5 -46°; C3-P4-C5-Si6 166°   0.00
2          C2-C3-P4-C5 -43°; C3-P4-C5-Si6 -74°   0.61
3          C2-C3-P4-C5 67°; C3-P4-C5-Si6 168°    5.53
4          C2-C3-P4-C5 65°; C3-P4-C5-Si6 69°     5.56
5          C2-C3-P4-C5 -168°; C3-P4-C5-Si6 167°  8.44

### N#CC[P@@H]S

conformer  shape                                 relative energy (kJ/mol)
1          C2-C3-P4-S5 -50°; C3-P4-S5-H9 52°     0.00
2          C2-C3-P4-S5 -50°; C3-P4-S5-H9 -119°   2.54
3          C2-C3-P4-S5 -166°; C3-P4-S5-H9 -116°  4.41
4          C2-C3-P4-S5 75°; C3-P4-S5-H9 -109°    4.61
5          C2-C3-P4-S5 74°; C3-P4-S5-H9 53°      11.72

### N#CC[P@@H][N+](=O)[O-]

conformer  shape                                relative energy (kJ/mol)
1          C2-C3-P4-N5 -59°; C3-P4-N5-O6 150°   0.00
2          C2-C3-P4-N5 -165°; C3-P4-N5-O6 154°  0.02
3          C2-C3-P4-N5 79°; C3-P4-N5-O6 72°     17.00

### N#CC[P@@H]c1ccccc1

conformer  shape                                 relative energy (kJ/mol)
1          C2-C3-P4-C5 -53°; C3-P4-C5-C6 79°     0.00
2          C2-C3-P4-C5 72°; C3-P4-C5-C6 90°      4.58
3          C2-C3-P4-C5 -169°; C3-P4-C5-C6 -105°  5.78

### N#CC[P@@H]c1cccs1

conformer  shape                                 relative energy (kJ/mol)
1          C2-C3-P4-C5 -53°; C3-P4-C5-C6 72°     0.00
2          C2-C3-P4-C5 70°; C3-P4-C5-C6 -108°    1.44
3          C2-C3-P4-C5 -167°; C3-P4-C5-C6 -115°  2.09
4          C2-C3-P4-C5 -167°; C3-P4-C5-C6 74°    6.86
5          C2-C3-P4-C5 71°; C3-P4-C5-C6 75°      7.34

### N#C[P@@H]CCCO

conformer  shape                                                                    relative energy (kJ/mol)
1          C2-P3-C4-C5 51°; P3-C4-C5-C6 179°; C4-C5-C6-O7 -61°; C5-C6-O7-H15 -180°  0.00
2          C2-P3-C4-C5 -85°; P3-C4-C5-C6 64°; C4-C5-C6-O7 57°; C5-C6-O7-H15 -108°   0.49
3          C2-P3-C4-C5 51°; P3-C4-C5-C6 -176°; C4-C5-C6-O7 60°; C5-C6-O7-H15 68°    1.99
4          C2-P3-C4-C5 -71°; P3-C4-C5-C6 -177°; C4-C5-C6-O7 61°; C5-C6-O7-H15 180°  2.38
5          C2-P3-C4-C5 -70°; P3-C4-C5-C6 179°; C4-C5-C6-O7 -60°; C5-C6-O7-H15 -67°  4.61